Computed conformers (isolated molecules, atoms numbered as in the SMILES, hydrogens last, machine-learned potential, ±0.4 kJ/mol)

C=C[C@@H]1CCO[C@@H]1SCCl

{"conformer": "1", "shape": "C1-C2-C3-C4 -125°; O6-C7-S8-C9 56°; C7-S8-C9-Cl10 72°", "delta_e_kj_per_mol": 0.00}
{"conformer": "2", "shape": "C1-C2-C3-C4 -9°; O6-C7-S8-C9 56°; C7-S8-C9-Cl10 72°", "delta_e_kj_per_mol": 1.82}
{"conformer": "3", "shape": "C1-C2-C3-C4 -124°; O6-C7-S8-C9 45°; C7-S8-C9-Cl10 -94°", "delta_e_kj_per_mol": 6.18}
{"conformer": "4", "shape": "C1-C2-C3-C4 -124°; O6-C7-S8-C9 57°; C7-S8-C9-Cl10 177°", "delta_e_kj_per_mol": 12.46}
{"conformer": "5", "shape": "C1-C2-C3-C4 82°; O6-C7-S8-C9 71°; C7-S8-C9-Cl10 69°", "delta_e_kj_per_mol": 15.79}

C=C[C@@H]1CCO[C@H]1SCCl

{"conformer": "1", "shape": "C1-C2-C3-C4 -125°; O6-C7-S8-C9 -61°; C7-S8-C9-Cl10 -72°", "delta_e_kj_per_mol": 0.00}
{"conformer": "2", "shape": "C1-C2-C3-C4 -122°; O6-C7-S8-C9 -58°; C7-S8-C9-Cl10 -73°", "delta_e_kj_per_mol": 2.13}
{"conformer": "3", "shape": "C1-C2-C3-C4 -9°; O6-C7-S8-C9 -64°; C7-S8-C9-Cl10 -72°", "delta_e_kj_per_mol": 3.88}
{"conformer": "4", "shape": "C1-C2-C3-C4 98°; O6-C7-S8-C9 -55°; C7-S8-C9-Cl10 -71°", "delta_e_kj_per_mol": 4.62}
{"conformer": "5", "shape": "C1-C2-C3-C4 137°; O6-C7-S8-C9 -64°; C7-S8-C9-Cl10 -72°", "delta_e_kj_per_mol": 5.59}